One bond to hydrogen stretched or pressed: computed positions (Å) and forces (eV/Å, ±0.009); atoms in the order of the SMILES, hydrogens last

molecule,bond,relaxed length (Å),length (Å),"force on H, away from its neighbour (eV/Å)",energy above the relaxed shape (eV)
CS/C=C\C=C\C(=O)O,C5–H15,1.085,1.410,-4.725,1.031
CC(C)COCOc1ccccc1,C1–H14,1.092,1.005,3.678,0.148
C=CC(C=C)S/C=C/OC(C)=O,C5–H19,1.080,1.296,-4.198,0.551
C=C/C=C(/C(=O)[C@H]1CO1)c1ccc(F)cc1,C11–H24,1.083,1.299,-4.166,0.551
CS[C@H](C=O)/C=C\c1cccs1,C3–H16,1.091,1.003,3.734,0.151
OB(O)COCc1ccncc1,C6–H17,1.096,1.425,-4.182,0.943

**CS/C=C\C=C\C(=O)O**

{"atoms": ["C", "S", "C", "C", "C", "C", "C", "O", "O", "H", "H", "H", "H", "H", "H", "H", "H"],
 "positions": [[1.887, 3.156, 1.27], [1.591, 1.482, 0.677], [-0.141, 1.539, 0.512], [-0.911, 0.52, 0.084], [-0.405, -0.773, -0.305], [-1.184, -1.781, -0.73], [-0.585, -3.069, -1.108], [0.589, -3.342, -1.083], [-1.526, -3.955, -1.504], [1.379, 3.325, 2.216], [1.57, 3.888, 0.532], [2.96, 3.245, 1.421], [-0.599, 2.481, 0.787], [-1.98, 0.682, 0.028], [0.985, -1.004, -0.242], [-2.258, -1.685, -0.807], [-1.048, -4.763, -1.731]],
 "forces": [[-0.02, 0.024, 0.0], [-0.006, -0.005, -0.002], [0.035, -0.003, 0.016], [0.338, -0.026, 0.016], [3.873, -0.569, 0.198], [0.457, -0.061, 0.032], [0.094, -0.041, -0.013], [-0.049, -0.044, -0.016], [-0.016, -0.008, -0.002], [0.005, 0.001, 0.0], [0.01, -0.002, 0.009], [-0.009, -0.003, -0.005], [-0.003, 0.009, -0.002], [-0.023, -0.047, -0.016], [-4.665, 0.715, -0.232], [-0.01, 0.054, 0.018], [-0.006, 0.008, 0.002]]}

**CC(C)COCOc1ccccc1**

{"atoms": ["C", "C", "C", "C", "O", "C", "O", "C", "C", "C", "C", "C", "C", "H", "H", "H", "H", "H", "H", "H", "H", "H", "H", "H", "H", "H", "H", "H", "H"],
 "positions": [[-0.138, -1.249, 2.26], [-1.435, -0.453, 2.296], [-2.635, -1.367, 2.513], [-1.629, 0.326, 1.012], [-0.557, 1.248, 0.861], [-0.655, 2.007, -0.297], [-0.548, 1.248, -1.478], [0.686, 0.748, -1.8], [0.78, 0.164, -3.063], [1.988, -0.363, -3.492], [3.111, -0.313, -2.669], [3.005, 0.265, -1.412], [1.796, 0.792, -0.962], [-0.152, -1.9, 1.495], [-0.007, -1.815, 3.182], [0.722, -0.596, 2.129], [-1.386, 0.27, 3.115], [-3.567, -0.803, 2.548], [-2.535, -1.915, 3.45], [-2.711, -2.098, 1.707], [-2.577, 0.877, 1.032], [-1.651, -0.359, 0.159], [-1.635, 2.484, -0.372], [0.138, 2.754, -0.25], [-0.1, 0.14, -3.689], [2.053, -0.813, -4.473], [4.053, -0.722, -3.005], [3.867, 0.302, -0.761], [1.723, 1.201, 0.032]],
 "forces": [[0.081, 2.228, 2.614], [-0.011, 0.072, 0.094], [0.022, 0.019, 0.016], [0.018, -0.016, 0.007], [0.003, 0.015, -0.018], [-0.022, 0.007, 0.03], [0.015, -0.003, -0.015], [-0.021, -0.001, -0.001], [0.047, -0.013, 0.004], [-0.006, 0.0, 0.018], [-0.001, 0.003, -0.01], [-0.011, 0.006, 0.003], [0.027, -0.007, -0.015], [-0.063, -2.388, -2.797], [0.006, 0.057, 0.054], [-0.003, 0.044, 0.063], [-0.018, -0.003, -0.012], [-0.008, -0.006, 0.001], [-0.002, -0.002, -0.008], [-0.01, -0.017, -0.011], [-0.011, 0.005, 0.002], [-0.002, 0.001, -0.016], [0.009, -0.001, -0.001], [0.001, -0.009, 0.0], [-0.024, 0.004, -0.017], [-0.001, 0.002, -0.005], [-0.005, 0.0, 0.002], [-0.003, -0.005, 0.004], [-0.008, 0.007, 0.017]]}

**C=CC(C=C)S/C=C/OC(C)=O**

{"atoms": ["C", "C", "C", "C", "C", "S", "C", "C", "O", "C", "C", "O", "H", "H", "H", "H", "H", "H", "H", "H", "H", "H", "H", "H"],
 "positions": [[-0.776, -1.184, 2.924], [-1.084, -1.959, 1.885], [-1.873, -1.521, 0.687], [-2.322, -0.098, 0.71], [-3.6, 0.274, 0.715], [-0.911, -1.871, -0.841], [0.521, -0.912, -0.542], [0.899, 0.012, -1.423], [2.104, 0.655, -1.241], [2.423, 1.632, -2.14], [3.764, 2.211, -1.813], [1.716, 1.952, -3.052], [-1.102, -0.155, 2.983], [-0.196, -1.573, 3.748], [-0.744, -2.987, 1.857], [-2.74, -2.176, 0.568], [-1.538, 0.65, 0.707], [-4.399, -0.456, 0.712], [-3.937, 1.525, 0.717], [1.126, -1.13, 0.328], [0.342, 0.295, -2.303], [4.526, 1.442, -1.927], [3.781, 2.542, -0.777], [3.97, 3.039, -2.481]],
 "forces": [[0.011, 0.019, 0.015], [-0.015, 0.005, -0.004], [-0.053, -0.043, -0.017], [-0.025, 0.268, 0.003], [-0.939, 3.648, 0.016], [-0.006, 0.001, -0.001], [0.002, 0.034, -0.028], [0.006, -0.03, 0.018], [-0.017, 0.005, -0.008], [0.038, 0.006, 0.002], [0.01, -0.008, 0.002], [-0.019, 0.001, -0.005], [-0.001, -0.003, 0.001], [-0.005, -0.001, -0.002], [0.003, -0.01, -0.002], [0.005, -0.006, 0.002], [0.022, 0.0, -0.001], [-0.091, 0.17, 0.001], [1.087, -4.055, -0.011], [0.007, -0.004, 0.009], [0.0, -0.002, 0.009], [-0.015, 0.006, 0.005], [-0.001, 0.001, -0.008], [-0.004, -0.002, 0.005]]}

**C=C/C=C(/C(=O)[C@H]1CO1)c1ccc(F)cc1**

{"atoms": ["C", "C", "C", "C", "C", "O", "C", "C", "O", "C", "C", "C", "C", "F", "C", "C", "H", "H", "H", "H", "H", "H", "H", "H", "H", "H", "H"],
 "positions": [[1.345, -0.556, 3.348], [1.0, -0.623, 2.054], [0.676, 0.568, 1.292], [0.296, 0.584, -0.007], [0.15, 1.87, -0.74], [0.322, 1.939, -1.942], [-0.303, 3.142, -0.074], [-1.563, 3.163, 0.681], [-0.311, 3.31, 1.342], [0.078, -0.658, -0.79], [-0.891, -1.572, -0.371], [-1.121, -2.75, -1.071], [-0.364, -2.998, -2.202], [-0.576, -4.133, -2.886], [0.601, -2.116, -2.651], [0.815, -0.94, -1.943], [1.6, -1.442, 3.91], [1.377, 0.393, 3.868], [0.973, -1.58, 1.55], [0.782, 1.51, 1.811], [-0.024, 4.022, -0.639], [-2.176, 4.052, 0.65], [-2.069, 2.225, 0.874], [-1.591, -1.314, 0.692], [-1.869, -3.462, -0.757], [1.168, -2.351, -3.539], [1.557, -0.238, -2.285]],
 "forces": [[-0.015, 0.021, -0.024], [0.028, 0.004, 0.026], [-0.001, -0.036, -0.01], [0.005, -0.002, -0.02], [0.007, 0.004, 0.04], [0.0, -0.005, -0.043], [0.0, 0.01, 0.017], [0.023, -0.013, 0.007], [-0.006, -0.003, -0.017], [-0.099, 0.138, 0.248], [-2.025, 0.715, 3.033], [-0.127, 0.0, 0.157], [0.027, 0.042, 0.014], [-0.01, 0.003, 0.011], [-0.002, 0.002, -0.008], [-0.038, -0.084, -0.006], [0.0, -0.015, 0.003], [0.002, -0.005, -0.002], [-0.002, 0.006, -0.004], [-0.007, 0.02, 0.006], [-0.001, 0.001, -0.002], [-0.01, 0.018, -0.005], [-0.007, -0.012, 0.002], [2.249, -0.819, -3.41], [-0.005, -0.012, -0.009], [0.004, -0.001, -0.008], [0.008, 0.018, 0.004]]}

**CS[C@H](C=O)/C=C\c1cccs1**

{"atoms": ["C", "S", "C", "C", "O", "C", "C", "C", "C", "C", "C", "S", "H", "H", "H", "H", "H", "H", "H", "H", "H", "H"],
 "positions": [[1.771, 2.366, 1.304], [1.982, 1.049, 0.094], [0.335, 1.092, -0.715], [0.402, 2.363, -1.527], [-0.133, 3.397, -1.207], [-0.825, 1.046, 0.214], [-1.489, -0.058, 0.589], [-1.176, -1.434, 0.227], [0.031, -2.041, -0.03], [-0.096, -3.42, -0.342], [-1.394, -3.846, -0.313], [-2.463, -2.578, 0.098], [1.049, 2.078, 2.062], [2.744, 2.507, 1.767], [1.463, 3.292, 0.822], [0.357, 0.298, -1.328], [1.049, 2.304, -2.417], [-1.18, 2.005, 0.565], [-2.368, 0.077, 1.208], [0.976, -1.525, 0.057], [0.738, -4.067, -0.566], [-1.775, -4.833, -0.51]],
 "forces": [[0.018, -0.004, -0.007], [0.026, 0.034, 0.04], [-0.105, 2.814, 2.151], [-0.019, 0.057, 0.061], [0.014, 0.002, -0.01], [-0.004, 0.043, 0.047], [-0.021, 0.007, 0.001], [0.005, -0.023, -0.007], [-0.01, 0.004, -0.01], [0.0, 0.028, 0.007], [0.003, -0.014, 0.005], [0.008, 0.007, -0.004], [-0.013, 0.0, 0.009], [0.003, 0.004, 0.004], [0.001, -0.001, -0.005], [0.087, -2.968, -2.265], [0.0, -0.004, -0.012], [-0.008, 0.015, 0.009], [0.017, 0.0, -0.009], [0.0, 0.0, -0.005], [-0.003, -0.004, -0.001], [0.002, 0.003, 0.0]]}

**OB(O)COCc1ccncc1**

{"atoms": ["O", "B", "O", "C", "O", "C", "C", "C", "C", "N", "C", "C", "H", "H", "H", "H", "H", "H", "H", "H", "H", "H"],
 "positions": [[-2.993, -2.093, 0.869], [-1.682, -2.414, 1.017], [-1.302, -3.387, 1.883], [-0.576, -1.66, 0.179], [-1.235, -0.688, -0.635], [-0.354, 0.019, -1.477], [0.547, 0.973, -0.733], [1.835, 1.239, -1.178], [2.613, 2.163, -0.488], [2.198, 2.814, 0.6], [0.961, 2.544, 1.024], [0.105, 1.646, 0.401], [-3.083, -1.391, 0.216], [-2.053, -3.781, 2.334], [-0.021, -2.362, -0.455], [0.158, -1.182, 0.836], [0.437, -0.89, -2.237], [-0.984, 0.579, -2.168], [2.237, 0.735, -2.047], [3.619, 2.384, -0.821], [0.638, 3.076, 1.911], [-0.886, 1.467, 0.793]],
 "forces": [[-0.009, 0.044, -0.026], [-0.01, -0.011, 0.018], [-0.022, -0.003, 0.004], [-0.027, -0.006, 0.125], [0.502, 0.067, -0.458], [1.569, -2.3, -1.443], [0.224, -0.286, -0.202], [0.069, 0.063, 0.0], [-0.045, -0.006, -0.028], [0.0, -0.002, 0.024], [0.016, 0.031, 0.013], [-0.068, -0.052, -0.02], [-0.016, -0.044, 0.026], [0.024, 0.014, -0.015], [-0.006, 0.041, -0.047], [0.004, -0.007, -0.018], [-2.31, 2.706, 2.199], [0.135, -0.221, -0.175], [-0.024, -0.021, 0.023], [0.0, -0.002, 0.002], [0.002, -0.01, -0.015], [-0.007, 0.003, 0.013]]}